Distorted molecules: calculated positions (bohr), relaxed positions (bohr), forces (hartree/bohr, ±0.00018) and work on the way back, half of force times distance (hartree); atoms in the order of the SMILES, hydrogens last

CCC(=N)OC:

atom x y z x0 y0 z0 Fx Fy Fz work
C1 -3.613 -1.028 -0.712 -3.630 -1.103 -0.791 -0.0608 -0.0432 -0.0587 0.0045
C2 -1.056 -1.899 -1.293 -0.945 -1.996 -1.348 0.0601 -0.0352 -0.0307 0.0059
C3 0.951 -0.045 -0.588 0.990 -0.065 -0.583 0.0224 0.0233 0.0081 0.0002
N4 2.528 1.253 -1.985 2.463 1.208 -1.986 -0.0279 -0.0258 0.0428 0.0015
O5 0.941 0.200 1.964 0.996 0.249 1.940 0.0311 0.0297 -0.0108 0.0017
C6 2.807 2.112 2.794 2.719 2.100 2.869 -0.1625 0.0261 0.0661 0.0095
H7 -4.079 0.594 -1.851 -4.046 0.638 -1.807 -0.0036 0.0083 -0.0011 0.0001
H8 -3.984 -0.666 1.174 -3.871 -0.748 1.218 -0.0009 0.0072 0.0373 0.0005
H9 -5.097 -2.641 -1.358 -4.999 -2.526 -1.370 0.0331 0.0373 0.0158 0.0037
H10 -0.550 -2.337 -3.372 -0.715 -2.391 -3.354 -0.0235 0.0043 0.0284 0.0021
H11 -0.580 -3.669 -0.235 -0.563 -3.738 -0.315 -0.0055 0.0128 -0.0079 -0.0002
H12 2.227 0.581 -3.700 2.193 0.720 -3.818 -0.0008 -0.0006 -0.0297 0.0017
H13 2.467 2.174 4.892 2.441 2.139 4.899 0.0038 0.0019 -0.0217 -0.0002
H14 4.505 1.719 2.495 4.651 1.580 2.405 0.1439 -0.0478 -0.0334 0.0153
H15 2.454 3.954 1.993 2.316 3.935 2.039 -0.0087 0.0018 -0.0044 0.0005

Sum of the work: 0.0467 hartree. Energy above the relaxed shape: 0.0448 hartree

CN(C)[C@H]1COC1=O:

atom x y z x0 y0 z0 Fx Fy Fz work
C1 -2.745 1.692 1.233 -2.713 1.605 1.121 0.0110 -0.0873 -0.0884 0.0089
N2 -0.025 1.039 0.763 -0.041 1.112 0.713 -0.0411 0.0192 -0.0716 0.0028
C3 1.275 0.836 2.973 1.262 0.842 3.123 0.0266 -0.0392 0.0737 0.0052
C4 0.209 -1.162 -0.951 0.261 -1.141 -0.789 0.0217 -0.0175 0.1701 0.0142
C5 -0.311 -0.921 -3.452 -0.395 -0.897 -3.593 -0.0998 0.0174 -0.1246 0.0132
O6 2.161 -1.347 -4.248 2.226 -1.455 -4.278 0.0382 -0.0113 -0.0677 0.0029
C7 2.878 -1.581 -1.939 2.932 -1.587 -1.800 0.0992 -0.0212 0.1256 0.0115
O8 4.973 -1.972 -0.834 4.987 -1.936 -0.970 -0.0796 0.0152 -0.0620 0.0039
H9 -3.675 -0.014 2.057 -3.637 0.073 2.183 0.0019 0.0154 0.0078 0.0012
H10 -2.909 3.330 2.190 -2.926 3.354 2.180 -0.0066 0.0508 0.0348 0.0005
H11 -3.675 1.828 -0.758 -3.678 1.822 -0.684 0.0137 0.0055 0.0354 0.0013
H12 3.348 0.496 2.817 3.256 0.470 2.801 -0.0183 0.0004 -0.0055 0.0009
H13 1.026 2.493 4.139 1.070 2.592 4.185 -0.0006 0.0085 -0.0001 0.0004
H14 0.414 -0.774 4.201 0.471 -0.708 4.259 0.0159 0.0146 -0.0112 0.0006
H15 -0.546 -2.906 0.110 -0.523 -2.843 0.114 0.0074 0.0176 -0.0180 0.0006
H16 -1.682 -2.361 -4.189 -1.657 -2.309 -4.384 0.0155 0.0131 -0.0010 0.0006
H17 -0.855 0.956 -4.109 -0.894 1.004 -4.182 -0.0050 -0.0014 0.0027 0.0000

Sum of the work: 0.0687 hartree. Energy above the relaxed shape: 0.0650 hartree

C[Si](C)(C)[C@@H]1C=C[C@H](S(C)(=O)=O)C=C1:

atom x y z x0 y0 z0 Fx Fy Fz work
C1 -1.072 -3.401 -2.234 -1.291 -3.317 -2.043 -0.1371 0.0098 0.0006 0.0155
Si2 1.979 -2.608 -1.571 2.132 -2.579 -1.646 0.1363 0.0260 -0.0233 0.0117
C3 3.870 -5.208 0.189 3.739 -5.190 0.099 -0.0443 -0.0130 -0.0890 0.0068
C4 3.943 -2.026 -4.760 3.648 -2.128 -4.800 -0.3428 -0.1206 -0.0387 0.0575
C5 2.741 0.548 0.319 2.583 0.451 0.242 -0.0554 -0.0187 -0.0209 0.0061
C6 1.707 0.095 2.763 1.598 0.221 2.878 -0.0661 0.0050 0.1238 0.0110
C7 -0.381 1.740 3.803 -0.086 1.791 3.914 0.1153 -0.1132 0.0432 0.0165
C8 -1.148 3.788 2.319 -1.124 4.035 2.540 0.0238 0.1279 0.0396 0.0205
S9 -4.281 4.188 2.855 -4.529 4.074 2.616 -0.0592 0.0481 -0.3162 0.0424
C10 -5.286 1.566 1.065 -5.457 1.354 0.924 0.0036 -0.0883 -0.0637 0.0135
O11 -5.450 6.265 1.023 -5.348 6.254 1.224 0.0627 -0.0462 0.0739 0.0109
O12 -5.552 3.717 4.953 -5.289 3.758 5.201 -0.0599 -0.0104 0.2086 0.0178
C13 0.036 4.316 -0.456 -0.144 4.302 -0.097 -0.2577 0.1786 0.1633 0.0513
C14 1.613 2.870 -0.863 1.539 2.708 -1.095 0.2449 -0.2072 -0.1582 0.0261
H15 -2.407 -1.587 -2.976 -2.269 -1.820 -3.066 0.0415 -0.0489 0.0135 0.0080
H16 -1.434 -5.114 -3.612 -1.521 -5.065 -3.112 0.0061 0.0339 0.0356 0.0095
H17 -2.030 -3.575 -0.145 -2.221 -3.570 -0.222 0.0167 -0.0103 -0.0506 0.0003
H18 5.769 -4.856 0.452 5.722 -4.744 0.452 0.0377 0.0117 0.0109 -0.0002
H19 3.720 -6.951 -1.151 3.679 -6.936 -0.997 0.0022 0.0276 0.0245 0.0020
H20 2.805 -5.560 1.756 2.840 -5.564 1.915 -0.0186 -0.0175 0.0513 0.0038
H21 2.751 -0.726 -5.912 2.692 -0.674 -5.904 0.0100 0.0074 0.0127 -0.0001
H22 3.491 -3.713 -6.123 3.587 -3.877 -5.888 0.0256 0.0188 0.0304 0.0033
H23 5.471 -1.485 -4.639 5.628 -1.582 -4.606 0.2829 0.0899 0.0191 0.0182
H24 4.710 0.461 0.402 4.653 0.616 0.316 0.0347 0.0058 -0.0061 -0.0003
H25 2.543 -1.736 4.165 2.323 -1.319 4.018 -0.0270 0.0621 -0.0447 0.0192
H26 -0.760 1.691 6.053 -0.721 1.518 5.836 0.0031 -0.0040 -0.0626 0.0072
H27 -0.735 5.687 3.695 -0.763 5.768 3.621 0.0077 -0.0309 -0.0306 -0.0002
H28 -7.409 1.529 0.962 -7.511 1.359 0.969 0.0218 0.0054 0.0072 -0.0015
H29 -4.624 -0.619 1.750 -4.715 -0.311 1.870 -0.0163 0.0651 -0.0092 0.0102
H30 -4.641 1.561 -1.129 -4.771 1.494 -1.004 -0.0108 0.0079 0.0531 0.0038
H31 -0.790 6.023 -1.154 -0.824 5.905 -1.169 0.0014 -0.0014 -0.0196 0.0002
H32 2.106 3.016 -2.952 2.218 3.072 -2.991 0.0171 -0.0005 0.0222 0.0005

Sum of the work: 0.3912 hartree. Energy above the relaxed shape: 0.3996 hartree

N#C[C@H]1C[C@@H]1/C=C\CCl:

atom x y z x0 y0 z0 Fx Fy Fz work
N1 -5.044 4.064 3.115 -5.205 4.209 3.082 -0.1797 0.0680 0.0135 0.0192
C2 -3.126 3.314 3.139 -3.159 3.471 2.856 0.0947 -0.0338 -0.0123 -0.0025
C3 -0.841 2.477 2.448 -0.638 2.504 2.567 0.1187 0.0028 0.0212 0.0133
C4 0.177 0.239 3.847 0.048 0.058 3.848 -0.1357 -0.0546 0.0322 0.0137
C5 -0.327 0.071 1.157 -0.279 0.097 1.032 0.0165 -0.0076 -0.0505 0.0035
C6 2.155 -0.043 -0.385 1.977 -0.073 -0.586 -0.2062 -0.0779 -0.1176 0.0313
C7 1.903 -0.903 -2.909 2.101 -1.074 -2.903 0.1622 0.0238 0.0568 0.0142
C8 0.165 -2.333 -4.265 -0.064 -2.164 -4.325 -0.1420 0.0258 -0.0380 0.0196
Cl9 0.313 -5.571 -4.500 0.204 -5.547 -4.488 0.0176 -0.0311 0.0044 -0.0013
H10 0.727 3.779 2.285 0.814 3.928 2.401 -0.0110 0.0143 -0.0043 0.0003
H11 1.940 -0.032 4.378 1.950 -0.086 4.574 0.0800 -0.0013 0.0268 0.0031
H12 -1.345 -0.892 5.063 -1.397 -0.851 4.959 0.0386 0.0309 -0.0223 0.0008
H13 -2.155 -0.549 0.345 -2.007 -0.732 0.338 0.0235 -0.0154 0.0060 0.0031
H14 3.710 0.649 0.123 3.702 0.675 0.231 0.1235 0.0582 0.0497 0.0029
H15 4.124 -1.002 -3.851 3.914 -1.139 -3.847 -0.0643 0.0053 0.0205 0.0064
H16 -0.178 -1.696 -6.340 -0.083 -1.514 -6.270 0.0131 -0.0036 0.0378 0.0016
H17 -1.944 -2.027 -3.319 -1.880 -1.762 -3.467 0.0506 -0.0037 -0.0240 0.0029

Sum of the work: 0.1322 hartree. Energy above the relaxed shape: 0.1370 hartree

O=C(Cc1ccccc1)NC[N+](=O)[O-]:

atom x y z x0 y0 z0 Fx Fy Fz work
O1 -2.596 -1.746 5.024 -2.686 -1.626 4.967 0.0067 0.0140 -0.0045 0.0007
C2 -1.880 -0.611 3.194 -1.928 -0.660 3.034 -0.0134 -0.0193 -0.0758 0.0069
C3 -0.388 1.915 3.018 -0.250 1.671 3.047 0.1115 -0.1413 -0.0015 0.0249
C4 1.028 2.378 0.595 1.085 2.247 0.608 -0.0003 -0.0321 -0.0057 0.0021
C5 0.122 4.243 -0.982 0.347 4.279 -0.896 0.0560 0.0029 -0.0210 0.0054
C6 1.494 4.862 -3.188 1.557 4.767 -3.181 0.0301 -0.1382 0.0610 0.0077
C7 3.336 3.114 -4.106 3.515 3.214 -3.988 0.0198 -0.0057 0.0471 0.0043
C8 4.333 1.075 -2.590 4.261 1.176 -2.503 -0.0764 0.0317 0.0457 0.0063
C9 3.034 0.725 -0.155 3.056 0.698 -0.220 -0.0041 0.0526 -0.0679 0.0015
N10 -2.511 -1.687 0.561 -2.612 -1.565 0.692 0.0290 0.0920 0.0880 0.0099
C11 -3.635 -3.928 0.534 -3.792 -3.938 0.532 -0.0284 -0.0024 0.0785 0.0022
N12 -1.902 -5.982 0.793 -1.905 -6.122 0.713 0.0599 -0.0907 -0.0167 0.0069
O13 -2.959 -8.155 0.692 -2.842 -8.224 0.708 0.0339 0.0521 0.0094 0.0003
O14 0.497 -5.594 0.730 0.337 -5.632 0.808 -0.0709 -0.0123 0.0078 0.0062
H15 1.166 1.397 4.495 1.090 1.370 4.580 -0.0277 0.0200 -0.0167 0.0001
H16 -1.484 3.212 3.626 -1.452 3.247 3.610 -0.0725 0.0985 0.0410 0.0002
H17 -1.174 5.483 -0.209 -1.180 5.488 -0.273 -0.0307 0.0234 0.0070 -0.0001
H18 1.085 6.299 -4.192 0.969 6.356 -4.322 -0.0302 0.1015 -0.0702 0.0092
H19 4.518 3.554 -5.647 4.457 3.591 -5.759 0.0013 0.0089 -0.0251 0.0015
H20 5.792 -0.216 -3.104 5.782 -0.039 -3.120 0.0065 -0.0015 -0.0078 -0.0001
H21 3.462 -0.850 0.876 3.626 -0.902 0.921 0.0130 -0.0358 0.0327 0.0027
H22 -1.617 -0.899 -0.881 -1.618 -0.940 -0.805 0.0061 0.0000 -0.0121 -0.0005
H23 -4.543 -4.184 -1.075 -4.740 -4.224 -1.261 -0.0418 -0.0200 -0.0765 0.0116
H24 -5.093 -4.139 2.102 -5.071 -4.235 2.104 0.0225 0.0017 -0.0166 0.0001

Sum of the work: 0.1101 hartree. Energy above the relaxed shape: 0.1087 hartree